**Computed geometry (gas phase, Å, at the energy minimum)**

31
C10H17NO3
C -2.2222 -1.3893 -0.2674
O 0.8032 0.8340 2.0189
H 0.2506 -1.8158 1.3490
H -0.9064 0.4296 -1.7580
C -0.0716 0.2729 1.0498
C 2.0920 2.0955 0.4184
C -0.4988 -1.0708 1.6238
H -1.4161 -1.9518 -2.1810
H -0.4564 -0.9790 2.7086
H 1.8645 1.3818 -1.6086
H 1.4611 -0.5761 -0.1479
H -2.6109 -0.3860 -0.4600
H 1.8331 2.4788 2.5379
H 2.4233 3.1018 0.1585
C -0.2345 -0.3613 -1.4268
O 0.4227 0.0511 -3.6360
C -1.8926 -1.5427 1.2187
H 0.3980 2.7999 1.5475
C 0.6578 0.1507 -0.2969
H -3.0316 -2.0735 -0.5216
O 1.5380 -1.4284 -2.5110
C -1.0411 -1.6367 -1.2059
H 0.4470 2.1848 -0.9564
C 1.2623 1.4975 -0.7062
H -2.6418 -1.0030 1.8004
H 2.9801 1.4867 0.5965
H -0.9421 0.9400 0.9388
H -0.3937 -2.4338 -0.8396
C 1.2592 2.1315 1.6817
H -1.9849 -2.5931 1.4996
N 0.6522 -0.5952 -2.6247
SMILES: O=[N+]([O-])[C@H]1CCCC[C@H]2OCCC[C@@H]21

31
C10H17NO3
H -0.5187 -2.5206 1.8072
H 1.4424 2.8666 -0.3889
H 2.7655 -0.4855 0.9164
C 0.9750 2.4938 0.5275
C -0.4384 2.0198 0.1784
O -1.6096 0.8758 -2.9977
C 0.7100 -0.6637 0.4705
H 0.8951 3.3501 1.1985
H -2.0642 -3.2448 0.0478
H 0.2353 -3.8540 0.9148
H 0.3489 1.3875 -1.7105
H 1.5371 1.2501 2.1867
H -2.0297 -0.8044 0.4172
H 2.3345 0.2809 -0.6009
C 1.8912 1.4585 1.1731
H -0.9334 1.5669 1.0384
H 2.8839 1.8986 1.2791
H -2.2071 -1.1198 -1.3033
C -0.1129 -2.8267 0.8338
H 0.2583 -0.8707 -1.5913
C -0.4209 1.0688 -1.0101
N -1.6852 1.1932 -1.8195
C -1.5205 -1.2116 -0.4616
O 1.0337 -2.0434 0.5421
H -0.7987 -3.1082 -1.1700
C 2.0072 0.1292 0.4314
H 0.1715 -0.4002 1.3939
C -1.1755 -2.6808 -0.2387
H -1.0365 2.8876 -0.0953
O -2.7088 1.5395 -1.2526
C -0.2294 -0.4328 -0.7165
SMILES: O=[N+]([O-])[C@H]1CCCC[C@@H]2OCCC[C@@H]12